**Calculated electron affinities of radicals (gas phase, 298.15 K, machine-learned potential, ±0.6 kcal/mol)**

radical	anion	electron affinity (kcal/mol)
CCC[N]c1cccc(Cc2ccccc2)c1	CCC[N-]c1cccc(Cc2ccccc2)c1	41.4
[CH2]S(=O)(=O)C=COCC=C	C=CCOC=CS([CH2-])(=O)=O	51.2
C=CC(CC(C=C)c1ccco1)B([O])O	C=CC(CC(C=C)c1ccco1)B([O-])O	75.6